Conformers, calculated (isolated molecules, atoms numbered as in the SMILES, hydrogens last, ±0.4 kJ/mol):

CCOCOCC(=O)O

conformer	shape	relative energy (kJ/mol)
1	C1-C2-O3-C4 -174°; C2-O3-C4-O5 75°; O3-C4-O5-C6 64°; C4-O5-C6-C7 -91°; O5-C6-C7-O8 -15°	0.00
2	C1-C2-O3-C4 -179°; C2-O3-C4-O5 -69°; O3-C4-O5-C6 -66°; C4-O5-C6-C7 -78°; O5-C6-C7-O8 6°	0.44
3	C1-C2-O3-C4 178°; C2-O3-C4-O5 -76°; O3-C4-O5-C6 -67°; C4-O5-C6-C7 82°; O5-C6-C7-O8 -149°	4.32
4	C1-C2-O3-C4 -85°; C2-O3-C4-O5 -71°; O3-C4-O5-C6 -65°; C4-O5-C6-C7 -77°; O5-C6-C7-O8 6°	4.59
5	C1-C2-O3-C4 95°; C2-O3-C4-O5 -69°; O3-C4-O5-C6 -67°; C4-O5-C6-C7 -79°; O5-C6-C7-O8 6°	5.06

CCOCOCC(C)(C)C

conformer	shape	relative energy (kJ/mol)
1	C1-C2-O3-C4 -175°; C2-O3-C4-O5 -64°; O3-C4-O5-C6 -67°; C4-O5-C6-C7 178°; O5-C6-C7-C8 -61°	0.00
2	C1-C2-O3-C4 93°; C2-O3-C4-O5 -71°; O3-C4-O5-C6 -68°; C4-O5-C6-C7 -172°; O5-C6-C7-C8 61°	4.24
3	C1-C2-O3-C4 82°; C2-O3-C4-O5 69°; O3-C4-O5-C6 67°; C4-O5-C6-C7 -178°; O5-C6-C7-C8 -179°	4.90

CCOCOCC(C)=O

conformer	shape	relative energy (kJ/mol)
1	C1-C2-O3-C4 -172°; C2-O3-C4-O5 75°; O3-C4-O5-C6 61°; C4-O5-C6-C7 -88°; O5-C6-C7-C8 157°	0.00
2	C1-C2-O3-C4 180°; C2-O3-C4-O5 69°; O3-C4-O5-C6 67°; C4-O5-C6-C7 76°; O5-C6-C7-C8 177°	0.96
3	C1-C2-O3-C4 82°; C2-O3-C4-O5 70°; O3-C4-O5-C6 63°; C4-O5-C6-C7 170°; O5-C6-C7-C8 -10°	3.77
4	C1-C2-O3-C4 -85°; C2-O3-C4-O5 -72°; O3-C4-O5-C6 -66°; C4-O5-C6-C7 -76°; O5-C6-C7-C8 -177°	5.10
5	C1-C2-O3-C4 -180°; C2-O3-C4-O5 -176°; O3-C4-O5-C6 69°; C4-O5-C6-C7 -177°; O5-C6-C7-C8 20°	9.38

CCOCOCC(C)C

conformer	shape	relative energy (kJ/mol)
1	C1-C2-O3-C4 179°; C2-O3-C4-O5 67°; O3-C4-O5-C6 68°; C4-O5-C6-C7 -177°; O5-C6-C7-C8 62°	0.00
2	C1-C2-O3-C4 -179°; C2-O3-C4-O5 -68°; O3-C4-O5-C6 -67°; C4-O5-C6-C7 -179°; O5-C6-C7-C8 61°	0.72
3	C1-C2-O3-C4 178°; C2-O3-C4-O5 -69°; O3-C4-O5-C6 -67°; C4-O5-C6-C7 98°; O5-C6-C7-C8 59°	3.21
4	C1-C2-O3-C4 -67°; C2-O3-C4-O5 -58°; O3-C4-O5-C6 -66°; C4-O5-C6-C7 180°; O5-C6-C7-C8 175°	5.13
5	C1-C2-O3-C4 86°; C2-O3-C4-O5 71°; O3-C4-O5-C6 66°; C4-O5-C6-C7 -98°; O5-C6-C7-C8 179°	8.22